## Isomers, calculated (isolated molecules, 298.15 K)

### C12H15N (±0.2 kcal/mol)

isomer	enthalpy above the lowest of these (kcal/mol)
C=C[C@H](CC#N)C[C@@H](C#CC)C=C	0.3
C=C[C@H](CC#N)C[C@H](C#CC)C=C	0.0

### C15H14BrN3O2S (±0.3 kcal/mol)

isomer	enthalpy above the lowest of these (kcal/mol)
C[C@]1(Br)c2c(S)cnc(C(=O)Oc3ccccn3)c2C[C@@H]1N	1.0
C[C@]1(Br)c2c(S)cnc(C(=O)Oc3ccccn3)c2C[C@H]1N	0.0

### C11H14FNO (±0.6 kcal/mol)

isomer	enthalpy above the lowest of these (kcal/mol)
FN1CCO[C@H](Cc2ccccc2)C1	68.6
F[C@H]1CN(Cc2ccccc2)CCO1	28.7
CC(C)CNC(=O)c1cccc(F)c1	4.5
CC(C)c1cccc(C(=O)NCF)c1	3.0
CC(C)[C@H](F)NC(=O)c1ccccc1	0.0

### C16H21N5O3 (±0.3 kcal/mol)

isomer	enthalpy above the lowest of these (kcal/mol)
C[C@H]([C@H](O)C(=O)Nc1cn[nH]c1)N1CC[C@H]2c3ocnc3C[C@@H]2C1	3.1
C[C@H]([C@H](O)C(=O)Nc1cn[nH]c1)N1CC[C@@H]2c3ocnc3C[C@H]2C1	3.1
C[C@H]([C@H](O)C(=O)Nc1cn[nH]c1)N1CC[C@H]2c3ocnc3C[C@H]2C1	2.4
C[C@H]([C@@H](O)C(=O)Nc1cn[nH]c1)N1CC[C@H]2c3ocnc3C[C@H]2C1	0.0

### C11H11F (±0.5 kcal/mol)

isomer	enthalpy above the lowest of these (kcal/mol)
F/C=C(\c1ccccc1)C1CC1	4.4
C=C(c1ccc(F)cc1)C1CC1	2.2
F/C(=C\c1ccccc1)C1CC1	0.0

### C6H9BrO2 (±0.19 kcal/mol)

isomer	enthalpy above the lowest of these (kcal/mol)
O=C(O)[C@H]1CCC[C@H]1Br	0.2
O=C(O)[C@H]1CCC[C@@H]1Br	0.0

### C7H16N2O2 (±0.5 kcal/mol)

isomer	enthalpy above the lowest of these (kcal/mol)
CON1CCO[C@H](N(C)C)C1	74.0
CO[C@H]1CN(N(C)C)CCO1	62.9
CO[C@@H]1CC[C@](O)(NN)CC1	35.3
COCCN(C=O)CN(C)C	34.2
CO/C(CCCO)=N/CCN	25.3
CN(C)[C@H](CN)CCC(=O)O	11.1
CO[C@H](N)C(=O)NCC(C)C	8.0
CC(C)[C@H](N)C(=O)NCCO	0.0

### C5H12NPSi (±0.18 kcal/mol)

isomer	enthalpy above the lowest of these (kcal/mol)
CP(C)/N=C\C=C/[SiH3]	4.8
CP(C)/N=C\C=C\[SiH3]	2.7
CP(C)/N=C/C=C\[SiH3]	1.0
CP(C)/N=C/C=C/[SiH3]	0.0